**Geometry, calculated (isolated molecules, Å, at the energy minimum)**

30
C11H16N2O
C 0.4781 -0.3618 -1.0754
H -1.2730 2.1095 -1.4433
C 1.7999 -1.0903 -0.9367
N -0.7736 -0.1334 3.6717
C -1.9246 -0.4608 -1.5432
C -1.5239 1.7499 -0.4517
N -1.6989 2.6928 0.3913
H 2.4110 0.0150 2.2973
H -2.5604 -1.3258 -1.3639
H 1.6124 -2.1435 -0.7038
C 1.8336 -0.4617 1.5053
H 0.6052 1.3054 1.2189
H 3.5563 -0.9633 0.3270
H -2.4542 0.1822 -2.2450
C -0.3220 -0.3653 0.2257
C 0.4632 0.2348 1.3899
H -0.4727 -1.9929 -2.1099
H -2.1438 2.9753 2.1799
H 2.3595 -1.0619 -1.8731
C -1.6544 0.2726 -0.2095
H 1.6638 -1.4959 1.8150
H 2.8418 0.5850 -0.0827
O -2.0193 2.1815 1.6550
H -0.5374 -1.4110 0.4799
H 0.7015 0.6839 -1.3207
H -2.4372 0.1087 0.5291
H -0.3478 -0.5459 -3.0938
C -0.5375 -0.9039 -2.0833
C 2.6055 -0.4476 0.1903
C -0.2513 0.0686 2.6597
SMILES: N#C[C@H]1CCC[C@H]2CC[C@H](/C=N\O)[C@@H]21